## Calculated enthalpies of isomers (isolated molecules, 298.15 K)

### C7H14BN5O7S (±0.3 kcal/mol)

isomer: ΔH relative to the lowest isomer listed (kcal/mol)
- N[C@H](CCNS(=O)(=O)c1nnc(/C=N/OCO)o1)B(O)O: 0.0
- N[C@H](CCNS(=O)(=O)c1nnc(/C=N\OCO)o1)B(O)O: 1.3

### C14H14F3N3O2 (±0.3 kcal/mol)

- CNC#C[C@]1(C(F)(F)F)CN[C@@H]1NC(=O)c1ccccc1O: 0.0
- CNC#C[C@]1(C(F)(F)F)CN[C@H]1NC(=O)c1ccccc1O: 2.3

### C10H17O3P (±0.2 kcal/mol)

- C=C[C@H](CC(=O)O)OC/C=C/P(C)C: 0.0
- C=C[C@H](CC(=O)O)OC/C=C\P(C)C: 0.6

### C13H11NO2 (±0.3 kcal/mol)

- O=C[C@H](/C=C/c1ccncc1)c1ccco1: 0.0
- O=C[C@H](/C=C\c1ccncc1)c1ccco1: 1.5

### C11H20N2Si (±0.6 kcal/mol)

- CCc1cc(N)cc(N)c1[Si](C)(C)C: 0.0
- CC(C)(C[Si](C)(C)C)c1cncnc1: 8.4
- CC(C)(C)C[Si](C)(C)c1ncccn1: 11.0
- CN(C)c1cccc([Si](C)(C)CN)c1: 23.1
- C=C[C@H]1NCCC[C@@H]1[Si](C)(C)CC#N: 26.0

### C16H25N3O (±0.3 kcal/mol)

- C[C@H]1CC[C@H](/C=C/c2nc(/C=N\O)[nH]c2C(C)(C)C)C1: 0.0
- C[C@H]1CC[C@H](/C=C\c2nc(/C=N\O)[nH]c2C(C)(C)C)C1: 1.3
- C[C@H]1CC[C@H](/C=C/c2nc(/C=N/O)[nH]c2C(C)(C)C)C1: 2.0
- C[C@H]1CC[C@H](/C=C\c2nc(/C=N/O)[nH]c2C(C)(C)C)C1: 2.8

### C10H14N2S (±0.2 kcal/mol)

- C(=C\n1cccc1)/[C@H]1CNCSC1: 0.0
- C(=C/n1cccc1)/[C@H]1CNCSC1: 1.6

### C10H18N2O (±0.2 kcal/mol)

- C[C@H]1CC[C@]1(C#N)NOC(C)(C)C: 0.0
- C[C@H]1CC[C@@]1(C#N)NOC(C)(C)C: 0.9